## Bond lengths and angles of CC(=O)C/C=C\[C@H]1C[C@@H]1CN, computed (gas phase, atoms numbered as in the SMILES, hydrogens last)

bond: length (Å)
- C1-C2: 1.505
- C2=O3: 1.214
- C2-C4: 1.518
- C4-C5: 1.508
- C5=C6: 1.338
- C6-C7: 1.486
- C7-C8: 1.504
- C8-C9: 1.501
- C9-C10: 1.502
- C10-N11: 1.460
- C9-C7: 1.509

angle: value (degrees)
- C1-C2-O3: 121.7
- C1-C2-C4: 116.8
- O3-C2-C4: 121.6
- C2-C4-C5: 109.6
- C4-C5-C6: 123.8
- C5-C6-C7: 124.8
- C6-C7-C8: 119.3
- C6-C7-C9: 120.6
- C8-C7-C9: 59.8
- C7-C8-C9: 60.3
- C8-C9-C10: 119.5
- C8-C9-C7: 60.0
- C10-C9-C7: 119.0
- C9-C10-N11: 110.5